Reaction enthalpies from bond strengths, computed (gas phase, 298.15 K, bond dissociation enthalpies in kJ/mol, ±2 kJ/mol):

C#Cc1cccc(C(=O)OC)c1 + O (water) -> COO (methyl hydroperoxide) + C#Cc1cccc(C=O)c1: ΔH 352.6 kJ/mol
  broken: O-C in C#Cc1cccc(C(=O)OC)c1 422.0, O-H in O (water) 496.4
  formed: O-O in COO (methyl hydroperoxide) 184.3, C-H in C#Cc1cccc(C=O)c1 381.5